## Calculated conformers (isolated molecules, atoms numbered as in the SMILES, hydrogens last, machine-learned potential, ±0.4 kJ/mol)

### O=C(O)[C@H]1C=C[C@@H](Cl)C=C1

conformer: shape | energy above the lowest (kJ/mol)
- 1: O1-C2-O3-H11 -1°; O1-C2-C4-C5 4° | 0.0
- 2: O1-C2-O3-H11 180°; O1-C2-C4-C5 118° | 8.0
- 3: O1-C2-O3-H11 178°; O1-C2-C4-C5 -8° | 25.5

### O=C(O)[C@H]1C=C[C@H](Cl)C=C1

- 1: O1-C2-O3-H11 -1°; O1-C2-C4-C5 -3° | 0.0
- 2: O1-C2-O3-H11 -180°; O1-C2-C4-C5 118° | 16.0
- 3: O1-C2-O3-H11 178°; O1-C2-C4-C5 -11° | 24.3

### C[S@@](=O)[N@@]1C[C@@H]1c1ccc([N+](=O)[O-])cc1

- 1: C1-S2-N4-C5 -154°; C5-C6-C7-C8 129°; C9-C10-N11-O12 1° | 0.0
- 2: C1-S2-N4-C5 -155°; C5-C6-C7-C8 43°; C9-C10-N11-O12 179° | 9.7

### C[S@@](=O)[N@@]1C[C@H]1c1ccc([N+](=O)[O-])cc1

- 1: C1-S2-N4-C5 -146°; C5-C6-C7-C8 -1°; C9-C10-N11-O12 -2° | 0.0
- 2: C1-S2-N4-C5 94°; C5-C6-C7-C8 -39°; C9-C10-N11-O12 -178° | 4.3

### C[S@@](=O)[N@]1C[C@@H]1c1ccc([N+](=O)[O-])cc1

- 1: C1-S2-N4-C5 -102°; C5-C6-C7-C8 20°; C9-C10-N11-O12 -179° | 0.0
- 2: C1-S2-N4-C5 -99°; C5-C6-C7-C8 32°; C9-C10-N11-O12 -178° | 0.1

### C[S@@](=O)[N@]1C[C@H]1c1ccc([N+](=O)[O-])cc1

- 1: C1-S2-N4-C5 -87°; C5-C6-C7-C8 51°; C9-C10-N11-O12 -180° | 0.0
- 2: C1-S2-N4-C5 -87°; C5-C6-C7-C8 144°; C9-C10-N11-O12 1° | 8.4